Enthalpies of homolysis (calculated, gas phase, 298.15 K, ±0.02 eV):

CC1COC(N(C)C)C1

{"bond": "C-C", "radicals_formed": "methyl radical ([CH3]) + CN(C)C1C[CH]CO1", "enthalpy_of_homolysis_ev": 3.819}
{"bond": "C-N", "radicals_formed": "CC1C[CH]OC1 + C[N]C", "enthalpy_of_homolysis_ev": 3.450}
{"bond": "C-N", "radicals_formed": "C[N]C1CC(C)CO1 + methyl radical ([CH3])", "enthalpy_of_homolysis_ev": 3.465}
{"bond": "C-H", "radicals_formed": "[CH2]C1COC(N(C)C)C1 + hydrogen atom ([H])", "enthalpy_of_homolysis_ev": 4.389}
{"bond": "C-H", "radicals_formed": "C[C]1COC(N(C)C)C1 + hydrogen atom ([H])", "enthalpy_of_homolysis_ev": 4.176}
{"bond": "C-H", "radicals_formed": "CC1[CH]OC(N(C)C)C1 + hydrogen atom ([H])", "enthalpy_of_homolysis_ev": 4.061}
{"bond": "C-H", "radicals_formed": "CC1CO[C](N(C)C)C1 + hydrogen atom ([H])", "enthalpy_of_homolysis_ev": 4.005}
{"bond": "C-H", "radicals_formed": "[CH2]N(C)C1CC(C)CO1 + hydrogen atom ([H])", "enthalpy_of_homolysis_ev": 4.063}
{"bond": "C-H", "radicals_formed": "CC1[CH]C(N(C)C)OC1 + hydrogen atom ([H])", "enthalpy_of_homolysis_ev": 4.271}

CP(C)C1CC1F

{"bond": "C-P", "radicals_formed": "methyl radical ([CH3]) + C[P]C1CC1F", "enthalpy_of_homolysis_ev": 3.237}
{"bond": "C-P", "radicals_formed": "C[P]C + FC1[CH]C1", "enthalpy_of_homolysis_ev": 3.582}
{"bond": "C-F", "radicals_formed": "CP(C)C1[CH]C1 + fluorine atom ([F])", "enthalpy_of_homolysis_ev": 5.170}
{"bond": "C-H", "radicals_formed": "[CH2]P(C)C1CC1F + hydrogen atom ([H])", "enthalpy_of_homolysis_ev": 4.241}
{"bond": "C-H", "radicals_formed": "CP(C)[C]1CC1F + hydrogen atom ([H])", "enthalpy_of_homolysis_ev": 4.379}
{"bond": "C-H", "radicals_formed": "CP(C)C1[CH]C1F + hydrogen atom ([H])", "enthalpy_of_homolysis_ev": 4.696}
{"bond": "C-H", "radicals_formed": "CP(C)C1C[C]1F + hydrogen atom ([H])", "enthalpy_of_homolysis_ev": 4.655}

CSCCCCCN(C)C

{"bond": "C-S", "radicals_formed": "methyl radical ([CH3]) + CN(C)CCCCC[S]", "enthalpy_of_homolysis_ev": 3.176}
{"bond": "C-S", "radicals_formed": "C[S] + [CH2]CCCCN(C)C", "enthalpy_of_homolysis_ev": 3.164}
{"bond": "C-C", "radicals_formed": "[CH2]SC + [CH2]CCCN(C)C", "enthalpy_of_homolysis_ev": 3.536}
{"bond": "C-C", "radicals_formed": "[CH2]CSC + [CH2]CCN(C)C", "enthalpy_of_homolysis_ev": 3.820}
{"bond": "C-C", "radicals_formed": "[CH2]CCSC + [CH2]CN(C)C", "enthalpy_of_homolysis_ev": 3.850}
{"bond": "C-C", "radicals_formed": "[CH2]CCCSC + [CH2]N(C)C", "enthalpy_of_homolysis_ev": 3.510}
{"bond": "C-N", "radicals_formed": "[CH2]CCCCSC + C[N]C", "enthalpy_of_homolysis_ev": 3.442}
{"bond": "C-N", "radicals_formed": "C[N]CCCCCSC + methyl radical ([CH3])", "enthalpy_of_homolysis_ev": 3.380}
{"bond": "C-H", "radicals_formed": "[CH2]SCCCCCN(C)C + hydrogen atom ([H])", "enthalpy_of_homolysis_ev": 4.043}
{"bond": "C-H", "radicals_formed": "CS[CH]CCCCN(C)C + hydrogen atom ([H])", "enthalpy_of_homolysis_ev": 4.028}
{"bond": "C-H", "radicals_formed": "CSC[CH]CCCN(C)C + hydrogen atom ([H])", "enthalpy_of_homolysis_ev": 4.212}
{"bond": "C-H", "radicals_formed": "CSCC[CH]CCN(C)C + hydrogen atom ([H])", "enthalpy_of_homolysis_ev": 4.294}
{"bond": "C-H", "radicals_formed": "CSCCC[CH]CN(C)C + hydrogen atom ([H])", "enthalpy_of_homolysis_ev": 4.260}
{"bond": "C-H", "radicals_formed": "CSCCCC[CH]N(C)C + hydrogen atom ([H])", "enthalpy_of_homolysis_ev": 3.977}
{"bond": "C-H", "radicals_formed": "[CH2]N(C)CCCCCSC + hydrogen atom ([H])", "enthalpy_of_homolysis_ev": 4.017}

C=C(C)C1CCC=CC1OC(F)(F)F

{"bond": "C-C", "radicals_formed": "C=[C]C1CCC=CC1OC(F)(F)F + methyl radical ([CH3])", "enthalpy_of_homolysis_ev": 4.315}
{"bond": "C-C", "radicals_formed": "C=[C]C + FC(F)(F)OC1[CH]CCC=C1", "enthalpy_of_homolysis_ev": 4.233}
{"bond": "C-O", "radicals_formed": "C=C(C)C1[CH]C=CCC1 + [O]C(F)(F)F", "enthalpy_of_homolysis_ev": 3.666}
{"bond": "C-O", "radicals_formed": "C=C(C)C1CCC=CC1[O] + F[C](F)F", "enthalpy_of_homolysis_ev": 4.555}
{"bond": "C-F", "radicals_formed": "C=C(C)C1CCC=CC1O[C](F)F + fluorine atom ([F])", "enthalpy_of_homolysis_ev": 5.549}
{"bond": "C-H", "radicals_formed": "[CH]=C(C)C1CCC=CC1OC(F)(F)F + hydrogen atom ([H])", "enthalpy_of_homolysis_ev": 4.866}
{"bond": "C-H", "radicals_formed": "[CH2]C(=C)C1CCC=CC1OC(F)(F)F + hydrogen atom ([H])", "enthalpy_of_homolysis_ev": 3.838}
{"bond": "C-H", "radicals_formed": "C=C(C)[C]1CCC=CC1OC(F)(F)F + hydrogen atom ([H])", "enthalpy_of_homolysis_ev": 3.772}
{"bond": "C-H", "radicals_formed": "C=C(C)C1[CH]CC=CC1OC(F)(F)F + hydrogen atom ([H])", "enthalpy_of_homolysis_ev": 4.368}
{"bond": "C-H", "radicals_formed": "C=C(C)C1C[CH]C=CC1OC(F)(F)F + hydrogen atom ([H])", "enthalpy_of_homolysis_ev": 3.659}
{"bond": "C-H", "radicals_formed": "C=C(C)C1CC[C]=CC1OC(F)(F)F + hydrogen atom ([H])", "enthalpy_of_homolysis_ev": 4.762}
{"bond": "C-H", "radicals_formed": "C=C(C)C1CCC=[C]C1OC(F)(F)F + hydrogen atom ([H])", "enthalpy_of_homolysis_ev": 4.836}
{"bond": "C-H", "radicals_formed": "C=C(C)C1CCC=C[C]1OC(F)(F)F + hydrogen atom ([H])", "enthalpy_of_homolysis_ev": 3.677}